**Calculated isomers (isolated molecules, 298.15 K)**

C11H13NO3S (±1.1 kJ/mol)

isomer: relative enthalpy (kJ/mol)
C[S@@](=O)[C@@H]1CC[C@H]1c1ccc([N+](=O)[O-])cc1: 2
C[S@@](=O)[C@H]1CC[C@H]1c1ccc([N+](=O)[O-])cc1: 15
C[S@@](=O)[C@H]1CC[C@@H]1c1ccc([N+](=O)[O-])cc1: 0
C[S@@](=O)[C@@H]1CC[C@@H]1c1ccc([N+](=O)[O-])cc1: 9

C14H20N2O (±3 kJ/mol)

C=CC[C@@H](CN)C(=O)NCCc1ccccc1: 0
CC(C)[C@@H]1CC[C@H]1/C=C\c1cc[nH]c1C(N)=O: 24

C8H12O2 (±0.8 kJ/mol)

CC/C=C\[C@@H](C=O)[C@H]1CO1: 4
CC/C=C/[C@@H](C=O)[C@@H]1CO1: 0
CC/C=C/[C@@H](C=O)[C@H]1CO1: 1
CC/C=C\[C@@H](C=O)[C@@H]1CO1: 4

C17H22O4 (±1.3 kJ/mol)

COC(=O)[C@@H](C)Oc1cccc([C@@H](O)[C@@H]2C[C@H]3C[C@H]3C2)c1: 0
COC(=O)[C@@H](C)Oc1cccc([C@@H](O)[C@H]2C[C@H]3C[C@H]3C2)c1: 11